**Conformers, computed (isolated molecules, atoms numbered as in the SMILES, hydrogens last, ±0.1 kcal/mol)**

C=C[C@H](N)C(=O)NCc1ccc(C)cc1

conformer	shape	ΔE (kcal/mol)
1	C1-C2-C3-N4 -11°; C2-C3-N4-H20 77°; C2-C3-C5-O6 -41°; C3-C5-N7-C8 173°; C5-N7-C8-C9 -90°	0.00
2	C1-C2-C3-N4 8°; C2-C3-N4-H20 50°; C2-C3-C5-O6 -75°; C3-C5-N7-C8 -171°; C5-N7-C8-C9 107°	0.14
3	C1-C2-C3-N4 -130°; C2-C3-N4-H20 168°; C2-C3-C5-O6 -82°; C3-C5-N7-C8 -171°; C5-N7-C8-C9 92°	0.47
4	C1-C2-C3-N4 -131°; C2-C3-N4-H20 83°; C2-C3-C5-O6 150°; C3-C5-N7-C8 180°; C5-N7-C8-C9 -96°	0.90
5	C1-C2-C3-N4 -131°; C2-C3-N4-H20 -160°; C2-C3-C5-O6 154°; C3-C5-N7-C8 -171°; C5-N7-C8-C9 89°	1.05

C=C[C@H](N)C(=O)NCc1ccc(OC)cc1

conformer	shape	ΔE (kcal/mol)
1	C1-C2-C3-N4 -10°; C2-C3-N4-H21 76°; C2-C3-C5-O6 -42°; C3-C5-N7-C8 172°; C5-N7-C8-C9 -87°	0.00
2	C1-C2-C3-N4 -10°; C2-C3-N4-H21 76°; C2-C3-C5-O6 -41°; C3-C5-N7-C8 172°; C5-N7-C8-C9 -89°	0.01
3	C1-C2-C3-N4 10°; C2-C3-N4-H21 48°; C2-C3-C5-O6 -73°; C3-C5-N7-C8 -169°; C5-N7-C8-C9 106°	0.12
4	C1-C2-C3-N4 6°; C2-C3-N4-H21 166°; C2-C3-C5-O6 -78°; C3-C5-N7-C8 -179°; C5-N7-C8-C9 -94°	0.17
5	C1-C2-C3-N4 6°; C2-C3-N4-H21 50°; C2-C3-C5-O6 -76°; C3-C5-N7-C8 -174°; C5-N7-C8-C9 -167°	0.82

C=CC[C@H](N)C(=O)NCCCO

conformer	shape	ΔE (kcal/mol)
1	C1-C2-C3-C4 8°; C2-C3-C4-N5 59°; C3-C4-N5-H19 -28°; C3-C4-C6-O7 -42°; C4-C6-N8-C9 172°; hydrogen bond N8-H···N5 2.13 Å; hydrogen bond O12-H···O7 1.92 Å	0.00
2	C1-C2-C3-C4 -12°; C2-C3-C4-N5 -68°; C3-C4-N5-H19 -42°; C3-C4-C6-O7 -38°; C4-C6-N8-C9 175°; hydrogen bond N8-H···N5 2.12 Å; hydrogen bond O12-H···O7 1.91 Å	0.24
3	C1-C2-C3-C4 -123°; C2-C3-C4-N5 -65°; C3-C4-N5-H19 168°; C3-C4-C6-O7 87°; C4-C6-N8-C9 176°; hydrogen bond O12-H···O7 1.93 Å	1.68
4	C1-C2-C3-C4 112°; C2-C3-C4-N5 -65°; C3-C4-N5-H19 41°; C3-C4-C6-O7 -77°; C4-C6-N8-C9 -178°	3.68
5	C1-C2-C3-C4 114°; C2-C3-C4-N5 -66°; C3-C4-N5-H19 159°; C3-C4-C6-O7 -74°; C4-C6-N8-C9 -174°	4.00

C=CC[C@H](N)C(=O)NCCl

conformer	shape	ΔE (kcal/mol)
1	C1-C2-C3-C4 -109°; C2-C3-C4-N5 60°; C3-C4-N5-H17 -36°; C3-C4-C6-O7 -37°; C4-C6-N8-C9 -174°; hydrogen bond N8-H···N5 2.13 Å	0.00
2	C1-C2-C3-C4 -109°; C2-C3-C4-N5 61°; C3-C4-N5-H17 -35°; C3-C4-C6-O7 -40°; C4-C6-N8-C9 171°	0.19
3	C1-C2-C3-C4 114°; C2-C3-C4-N5 -64°; C3-C4-N5-H17 74°; C3-C4-C6-O7 -40°; C4-C6-N8-C9 171°	1.02
4	C1-C2-C3-C4 94°; C2-C3-C4-N5 54°; C3-C4-N5-H17 -42°; C3-C4-C6-O7 -38°; C4-C6-N8-C9 -175°; hydrogen bond N8-H···N5 2.13 Å	1.79

C=CC[C@H](N)C(=O)NCOC(C)=O

conformer	shape	ΔE (kcal/mol)
1	C1-C2-C3-C4 114°; C2-C3-C4-N5 -66°; C3-C4-N5-H20 41°; C3-C4-C6-O7 -75°; C4-C6-N8-C9 179°	0.00
2	C1-C2-C3-C4 12°; C2-C3-C4-N5 58°; C3-C4-N5-H20 -31°; C3-C4-C6-O7 -42°; C4-C6-N8-C9 -176°	1.85
3	C1-C2-C3-C4 112°; C2-C3-C4-N5 -65°; C3-C4-N5-H20 71°; C3-C4-C6-O7 -39°; C4-C6-N8-C9 174°	2.88
4	C1-C2-C3-C4 0°; C2-C3-C4-N5 -172°; C3-C4-N5-H20 52°; C3-C4-C6-O7 -102°; C4-C6-N8-C9 178°	3.64
5	C1-C2-C3-C4 112°; C2-C3-C4-N5 61°; C3-C4-N5-H20 163°; C3-C4-C6-O7 106°; C4-C6-N8-C9 167°	5.89

C=CC[C@H](N)C(=O)NCP(C)C

conformer	shape	ΔE (kcal/mol)
1	C1-C2-C3-C4 -109°; C2-C3-C4-N5 61°; C3-C4-N5-H19 -36°; C3-C4-C6-O7 -42°; C4-C6-N8-C9 176°; hydrogen bond N8-H···N5 2.12 Å	0.00
2	C1-C2-C3-C4 115°; C2-C3-C4-N5 -65°; C3-C4-N5-H19 39°; C3-C4-C6-O7 -75°; C4-C6-N8-C9 -179°; hydrogen bond N8-H···N5 2.14 Å	0.21
3	C1-C2-C3-C4 113°; C2-C3-C4-N5 -66°; C3-C4-N5-H19 159°; C3-C4-C6-O7 -74°; C4-C6-N8-C9 -173°	0.52
4	C1-C2-C3-C4 -110°; C2-C3-C4-N5 61°; C3-C4-N5-H19 83°; C3-C4-C6-O7 -43°; C4-C6-N8-C9 176°; hydrogen bond N8-H···N5 2.12 Å	0.73
5	C1-C2-C3-C4 114°; C2-C3-C4-N5 59°; C3-C4-N5-H19 42°; C3-C4-C6-O7 -71°; C4-C6-N8-C9 -175°	1.97